Computed conformers (isolated molecules, atoms numbered as in the SMILES, hydrogens last, from a machine-learned potential, ±0.4 kJ/mol)

**O=C(CO)CS**

conformer: shape | energy above the lowest (kJ/mol)
1: O1-C2-C3-O4 -5°; C2-C3-O4-H9 6°; O1-C2-C5-S6 -34°; C2-C5-S6-H12 40°; hydrogen bond O4-H···O1 2.05 Å | 0.00
2: O1-C2-C3-O4 -1°; C2-C3-O4-H9 2°; O1-C2-C5-S6 103°; C2-C5-S6-H12 82°; hydrogen bond O4-H···O1 2.03 Å | 3.42
3: O1-C2-C3-O4 5°; C2-C3-O4-H9 -5°; O1-C2-C5-S6 143°; C2-C5-S6-H12 169°; hydrogen bond O4-H···O1 2.03 Å | 7.36
4: O1-C2-C3-O4 171°; C2-C3-O4-H9 69°; O1-C2-C5-S6 111°; C2-C5-S6-H12 143° | 12.31
5: O1-C2-C3-O4 174°; C2-C3-O4-H9 -85°; O1-C2-C5-S6 3°; C2-C5-S6-H12 -3° | 13.52

**O=C(COC(F)(F)F)CC1CCC1**

1: O1-C2-C3-O4 -167°; C2-C3-O4-C5 -169°; C3-O4-C5-F6 -57°; O1-C2-C9-C10 -5°; C2-C9-C10-C11 -69° | 0.00
2: O1-C2-C3-O4 171°; C2-C3-O4-C5 -98°; C3-O4-C5-F6 55°; O1-C2-C9-C10 -2°; C2-C9-C10-C11 -69° | 0.79
3: O1-C2-C3-O4 -162°; C2-C3-O4-C5 -168°; C3-O4-C5-F6 -178°; O1-C2-C9-C10 -106°; C2-C9-C10-C11 62° | 1.12
4: O1-C2-C3-O4 158°; C2-C3-O4-C5 170°; C3-O4-C5-F6 178°; O1-C2-C9-C10 96°; C2-C9-C10-C11 75° | 2.76
5: O1-C2-C3-O4 161°; C2-C3-O4-C5 -88°; C3-O4-C5-F6 -66°; O1-C2-C9-C10 92°; C2-C9-C10-C11 71° | 3.31

**O=C(COC(F)(F)F)Cc1ccco1**

1: O1-C2-C3-O4 148°; C2-C3-O4-C5 164°; C3-O4-C5-F6 59°; O1-C2-C9-C10 122°; C2-C9-C10-C11 120° | 0.00
2: O1-C2-C3-O4 146°; C2-C3-O4-C5 167°; C3-O4-C5-F6 60°; O1-C2-C9-C10 110°; C2-C9-C10-C11 -91° | 2.62
3: O1-C2-C3-O4 6°; C2-C3-O4-C5 94°; C3-O4-C5-F6 -173°; O1-C2-C9-C10 147°; C2-C9-C10-C11 114° | 4.90
4: O1-C2-C3-O4 6°; C2-C3-O4-C5 -175°; C3-O4-C5-F6 -59°; O1-C2-C9-C10 149°; C2-C9-C10-C11 113° | 5.01
5: O1-C2-C3-O4 -4°; C2-C3-O4-C5 99°; C3-O4-C5-F6 -173°; O1-C2-C9-C10 -147°; C2-C9-C10-C11 93° | 5.55

**O=C(COO)CC(F)(F)F**

1: O1-C2-C3-O4 -2°; C2-C3-O4-O5 67°; C3-O4-O5-H13 -88°; O1-C2-C6-C7 135°; C2-C6-C7-F8 -52°; hydrogen bond O5-H···O1 2.17 Å | 0.00
2: O1-C2-C3-O4 10°; C2-C3-O4-O5 -71°; C3-O4-O5-H13 85°; O1-C2-C6-C7 136°; C2-C6-C7-F8 68°; hydrogen bond O5-H···O1 2.13 Å | 0.78
3: O1-C2-C3-O4 153°; C2-C3-O4-O5 -61°; C3-O4-O5-H13 -111°; O1-C2-C6-C7 101°; C2-C6-C7-F8 -179° | 2.20
4: O1-C2-C3-O4 162°; C2-C3-O4-O5 -66°; C3-O4-O5-H13 -113°; O1-C2-C6-C7 7°; C2-C6-C7-F8 -63° | 3.06
5: O1-C2-C3-O4 -4°; C2-C3-O4-O5 68°; C3-O4-O5-H13 -87°; O1-C2-C6-C7 1°; C2-C6-C7-F8 180°; hydrogen bond O5-H···O1 2.18 Å | 3.23

**O=C(COc1ccccc1)CC(F)(F)F**

1: O1-C2-C3-O4 153°; C2-C3-O4-C5 -71°; C3-O4-C5-C6 179°; O1-C2-C11-C12 101°; C2-C11-C12-F13 -59° | 0.00
2: O1-C2-C3-O4 151°; C2-C3-O4-C5 174°; C3-O4-C5-C6 -177°; O1-C2-C11-C12 102°; C2-C11-C12-F13 60° | 2.55
3: O1-C2-C3-O4 -177°; C2-C3-O4-C5 179°; C3-O4-C5-C6 -179°; O1-C2-C11-C12 -1°; C2-C11-C12-F13 -61° | 2.62

**O=C(COc1ccccc1)Cc1cccs1**

1: O1-C2-C3-O4 151°; C2-C3-O4-C5 -70°; C3-O4-C5-C6 0°; O1-C2-C11-C12 112°; C2-C11-C12-C13 103° | 0.00
2: O1-C2-C3-O4 154°; C2-C3-O4-C5 -70°; C3-O4-C5-C6 -1°; O1-C2-C11-C12 110°; C2-C11-C12-C13 -78° | 0.59
3: O1-C2-C3-O4 151°; C2-C3-O4-C5 171°; C3-O4-C5-C6 -174°; O1-C2-C11-C12 111°; C2-C11-C12-C13 -82° | 1.30
4: O1-C2-C3-O4 149°; C2-C3-O4-C5 169°; C3-O4-C5-C6 -175°; O1-C2-C11-C12 116°; C2-C11-C12-C13 98° | 1.64
5: O1-C2-C3-O4 147°; C2-C3-O4-C5 169°; C3-O4-C5-C6 -175°; O1-C2-C11-C12 117°; C2-C11-C12-C13 100° | 1.65